**Isomers of C15H23N3OSi (computed, gas phase, 298.15 K, ±0.9 kcal/mol)**

isomer: ΔH relative to the lowest isomer listed (kcal/mol)
- CC#Cc1[nH]cc2c1C[C@H]([Si@](C)(CN)CC(N)=O)CC2: 0.0
- C#CC[Si@](CC)(c1c(C)ccnc1NN)[C@@H](C=C)CO: 58.5